# Conformers (computed, isolated molecules, atoms numbered as in the SMILES, hydrogens last, from a machine-learned potential, ±0.4 kJ/mol)

## C(=C\c1nccc2c1CSCC2)/c1ccccc1

conformer	shape	relative energy (kJ/mol)
1	C1-C2-C3-N4 10°; C2-C1-C13-C14 15°	0.0
2	C1-C2-C3-N4 -2°; C2-C1-C13-C14 -7°	2.9
3	C1-C2-C3-N4 -146°; C2-C1-C13-C14 -9°	9.0
4	C1-C2-C3-N4 -138°; C2-C1-C13-C14 -10°	9.6

## C/C(=C/CN)C(F)F

conformer	shape	relative energy (kJ/mol)
1	C2-C3-C4-N5 122°; C3-C4-N5-H15 -68°; C1-C2-C6-F7 -61°	0.0
2	C2-C3-C4-N5 -115°; C3-C4-N5-H15 55°; C1-C2-C6-F7 -61°	0.8
3	C2-C3-C4-N5 -61°; C3-C4-N5-H15 -171°; C1-C2-C6-F7 -55°	1.9
4	C2-C3-C4-N5 -110°; C3-C4-N5-H15 -174°; C1-C2-C6-F7 113°	7.4

17
C/C(=C/CN)C(F)F conformer 1, 0.0 kJ/mol
C -0.534 -1.625 1.496
C -0.113 -0.748 0.354
C 0.389 0.478 0.533
C 0.846 1.463 -0.498
N 0.087 2.703 -0.334
C -0.294 -1.351 -1.000
F 0.463 -2.480 -1.115
F -1.591 -1.745 -1.162
H -1.595 -1.862 1.430
H 0.012 -2.567 1.478
H -0.345 -1.128 2.444
H 0.465 0.845 1.551
H 1.894 1.697 -0.306
H 0.797 1.048 -1.507
H -0.882 2.554 -0.583
H 0.445 3.421 -0.948
H -0.043 -0.701 -1.832

17
C/C(=C/CN)C(F)F conformer 2, 0.8 kJ/mol
C 0.027 1.852 -1.209
C -0.098 0.767 -0.181
C -0.383 -0.502 -0.496
C -0.498 -1.696 0.408
N 0.520 -2.719 0.163
C 0.127 1.209 1.228
F 1.396 1.696 1.360
F -0.710 2.241 1.533
H -0.717 2.629 -1.041
H 1.008 2.324 -1.156
H -0.111 1.446 -2.208
H -0.514 -0.726 -1.551
H -0.446 -1.420 1.458
H -1.473 -2.162 0.261
H 1.442 -2.306 0.231
H 0.437 -3.076 -0.780
H -0.009 0.441 1.981

17
C/C(=C/CN)C(F)F conformer 3, 1.9 kJ/mol
C 1.458 -0.512 -1.671
C 0.432 -0.333 -0.596
C 0.732 0.030 0.655
C -0.254 0.245 1.775
N -1.202 1.314 1.442
C -0.984 -0.599 -1.000
F -1.310 0.171 -2.077
F -1.104 -1.898 -1.412
H 1.289 0.194 -2.484
H 1.398 -1.514 -2.095
H 2.459 -0.358 -1.274
H 1.776 0.198 0.890
H 0.310 0.439 2.692
H -0.829 -0.666 1.951
H -1.761 1.553 2.251
H -0.696 2.148 1.175
H -1.715 -0.411 -0.221

17
C/C(=C/CN)C(F)F conformer 4, 7.4 kJ/mol
C -1.903 0.434 1.233
C -0.590 0.354 0.512
C 0.107 -0.779 0.391
C 1.410 -0.958 -0.326
N 1.171 -1.756 -1.532
C -0.119 1.651 -0.084
F 1.008 2.110 0.531
F 0.192 1.513 -1.406
H -1.860 1.161 2.046
H -2.700 0.750 0.558
H -2.172 -0.532 1.652
H -0.319 -1.683 0.811
H 1.885 0.004 -0.520
H 2.079 -1.529 0.319
H 2.049 -1.970 -1.986
H 0.631 -1.206 -2.188
H -0.870 2.436 -0.011

## C/C(=C\CN)C(F)F

conformer	shape	relative energy (kJ/mol)
1	C2-C3-C4-N5 -128°; C3-C4-N5-H15 -175°; C1-C2-C6-F7 60°	0.0
2	C2-C3-C4-N5 -117°; C3-C4-N5-H15 55°; C1-C2-C6-F7 60°	0.7
3	C2-C3-C4-N5 -69°; C3-C4-N5-H15 -55°; C1-C2-C6-F7 58°	5.4
4	C2-C3-C4-N5 -140°; C3-C4-N5-H15 -64°; C1-C2-C6-F7 59°	5.7
5	C2-C3-C4-N5 116°; C3-C4-N5-H15 61°; C1-C2-C6-F7 -59°	5.7

17
C/C(=C\CN)C(F)F conformer 1, 0.0 kJ/mol
C -0.407 -0.909 -1.494
C 0.482 -0.040 -0.658
C 0.382 0.202 0.652
C -0.647 -0.328 1.597
N -1.235 0.789 2.340
C 1.608 0.612 -1.392
F 1.130 1.413 -2.387
F 2.384 -0.326 -2.006
H -0.754 -0.358 -2.367
H 0.146 -1.775 -1.857
H -1.270 -1.262 -0.939
H 1.107 0.866 1.111
H -1.380 -0.943 1.070
H -0.149 -0.975 2.323
H -1.872 0.445 3.045
H -1.774 1.373 1.715
H 2.249 1.215 -0.752

17
C/C(=C\CN)C(F)F conformer 2, 0.7 kJ/mol
C 1.577 0.542 -0.687
C 0.541 -0.468 -0.299
C -0.746 -0.240 -0.017
C -1.452 1.082 0.022
N -1.983 1.433 1.340
C 1.024 -1.879 -0.228
F 2.027 -1.996 0.689
F 1.561 -2.262 -1.422
H 2.432 0.477 -0.016
H 1.940 0.339 -1.694
H 1.190 1.555 -0.659
H -1.361 -1.096 0.249
H -0.793 1.885 -0.300
H -2.289 1.065 -0.676
H -1.241 1.404 2.027
H -2.670 0.750 1.634
H 0.243 -2.591 0.034

17
C/C(=C\CN)C(F)F conformer 3, 5.4 kJ/mol
C 0.217 1.595 0.247
C -0.055 0.215 0.755
C 0.163 -0.921 0.086
C 0.708 -1.003 -1.311
N -0.276 -0.498 -2.276
C -0.621 0.116 2.132
F -1.789 0.813 2.222
F 0.226 0.681 3.039
H 0.666 1.567 -0.741
H 0.873 2.128 0.934
H -0.713 2.157 0.178
H -0.088 -1.858 0.573
H 1.602 -0.383 -1.396
H 1.016 -2.034 -1.506
H -1.153 -0.990 -2.161
H 0.039 -0.677 -3.220
H -0.815 -0.909 2.445

17
C/C(=C\CN)C(F)F conformer 4, 5.7 kJ/mol
C -1.162 -1.458 0.055
C -0.249 -0.493 -0.634
C 0.513 0.440 -0.059
C 0.635 0.733 1.403
N 0.696 2.180 1.610
C -0.191 -0.614 -2.121
F -1.427 -0.426 -2.666
F 0.191 -1.873 -2.484
H -1.243 -1.251 1.118
H -0.797 -2.478 -0.069
H -2.158 -1.414 -0.385
H 1.128 1.061 -0.705
H -0.232 0.353 1.940
H 1.512 0.202 1.795
H 1.535 2.557 1.188
H 0.756 2.387 2.598
H 0.494 0.094 -2.585

## N#C/C=C\CCN

conformer	shape	relative energy (kJ/mol)
1	C3-C4-C5-C6 -102°; C4-C5-C6-N7 65°; C5-C6-N7-H14 58°	0.0
2	C3-C4-C5-C6 -128°; C4-C5-C6-N7 -64°; C5-C6-N7-H14 171°	0.6
3	C3-C4-C5-C6 -115°; C4-C5-C6-N7 60°; C5-C6-N7-H14 180°	2.3
4	C3-C4-C5-C6 -115°; C4-C5-C6-N7 -178°; C5-C6-N7-H14 58°	3.3
5	C3-C4-C5-C6 -109°; C4-C5-C6-N7 -59°; C5-C6-N7-H14 79°	3.4

15
N#C/C=C\CCN conformer 1, 0.0 kJ/mol
N 0.743 -2.678 -1.357
C -0.083 -2.173 -0.720
C -1.093 -1.548 0.078
C -1.253 -0.218 0.104
C -0.408 0.766 -0.629
C 0.611 1.439 0.308
N 1.618 0.558 0.876
H -1.721 -2.205 0.661
H -2.030 0.177 0.748
H -1.047 1.535 -1.068
H 0.128 0.272 -1.442
H 1.122 2.224 -0.248
H 0.083 1.927 1.128
H 2.145 0.103 0.142
H 1.185 -0.179 1.417

15
N#C/C=C\CCN conformer 2, 0.6 kJ/mol
N 0.124 -2.727 -2.556
C -0.401 -1.745 -2.234
C -1.056 -0.536 -1.839
C -0.572 0.259 -0.876
C 0.668 -0.002 -0.091
C 0.415 0.071 1.413
N 0.008 1.424 1.786
H -1.969 -0.294 -2.363
H -1.125 1.154 -0.623
H 1.089 -0.973 -0.352
H 1.417 0.754 -0.350
H -0.397 -0.609 1.673
H 1.310 -0.277 1.937
H -0.310 1.448 2.745
H 0.799 2.053 1.728

15
N#C/C=C\CCN conformer 3, 2.3 kJ/mol
N -0.029 -1.035 -3.092
C 0.065 -0.065 -2.464
C 0.175 1.125 -1.679
C 0.542 1.088 -0.393
C 0.888 -0.145 0.371
C -0.097 -0.415 1.505
N -1.440 -0.593 0.966
H -0.071 2.054 -2.171
H 0.577 2.028 0.147
H 1.888 -0.035 0.797
H 0.915 -1.005 -0.300
H -0.117 0.441 2.181
H 0.269 -1.274 2.079
H -2.101 -0.778 1.707
H -1.466 -1.391 0.344

15
N#C/C=C\CCN conformer 4, 3.3 kJ/mol
N 2.100 -2.697 0.551
C 1.618 -1.819 1.133
C 1.028 -0.737 1.860
C 0.034 0.005 1.355
C -0.561 -0.151 -0.003
C -0.303 1.085 -0.875
N -0.881 1.033 -2.208
H 1.425 -0.549 2.846
H -0.351 0.807 1.973
H -1.642 -0.288 0.092
H -0.159 -1.038 -0.495
H -0.691 1.971 -0.370
H 0.773 1.230 -0.977
H -1.882 0.900 -2.157
H -0.507 0.248 -2.725

## C=CCC(=O)/N=C/C1CCC1

conformer	shape	relative energy (kJ/mol)
1	C1-C2-C3-C4 -130°; C2-C3-C4-O5 -14°; C3-C4-N6-C7 -136°; N6-C7-C8-C9 -130°	0.0
2	C1-C2-C3-C4 -130°; C2-C3-C4-O5 -14°; C3-C4-N6-C7 -135°; N6-C7-C8-C9 -2°	0.1
3	C1-C2-C3-C4 -111°; C2-C3-C4-O5 -96°; C3-C4-N6-C7 -116°; N6-C7-C8-C9 -1°	1.1
4	C1-C2-C3-C4 -128°; C2-C3-C4-O5 -3°; C3-C4-N6-C7 134°; N6-C7-C8-C9 2°	2.8

## O=CCNC(=O)c1cccc(C(F)(F)F)c1

conformer	shape	relative energy (kJ/mol)
1	O1-C2-C3-N4 -1°; C2-C3-N4-C5 170°; C3-N4-C5-O6 3°; N4-C5-C7-C8 161°; C10-C11-C12-F13 -163°	0.0
2	O1-C2-C3-N4 1°; C2-C3-N4-C5 -172°; C3-N4-C5-O6 -2°; N4-C5-C7-C8 -162°; C10-C11-C12-F13 -91°	0.0
3	O1-C2-C3-N4 2°; C2-C3-N4-C5 -169°; C3-N4-C5-O6 -4°; N4-C5-C7-C8 -162°; C10-C11-C12-F13 101°	0.1
4	O1-C2-C3-N4 -2°; C2-C3-N4-C5 173°; C3-N4-C5-O6 2°; N4-C5-C7-C8 -18°; C10-C11-C12-F13 -24°	0.5
5	O1-C2-C3-N4 -1°; C2-C3-N4-C5 168°; C3-N4-C5-O6 4°; N4-C5-C7-C8 -18°; C10-C11-C12-F13 27°	0.6